Enthalpies of isomers (calculated, gas phase, 298.15 K, machine-learned potential, ±0.3 kcal/mol)

C13H16N4O4S

isomer	ΔH relative to the lowest isomer listed (kcal/mol)
CC[C@@]1(CC=O)CN[C@@H](N(C#N)C(=O)c2cc(OC)on2)S1	0.6
CC[C@@]1(CC=O)CN[C@H](N(C#N)C(=O)c2cc(OC)on2)S1	0.0

C7H9NO2

isomer	ΔH relative to the lowest isomer listed (kcal/mol)
C#CC/N=C\COC(C)=O	2.3
C#CC/N=C/COC(C)=O	0.0

C7H11NO4S

isomer	ΔH relative to the lowest isomer listed (kcal/mol)
CS(=O)(=O)[C@@H]1CCC=C[C@@H]1[N+](=O)[O-]	2.2
CS(=O)(=O)[C@@H]1CCC=C[C@H]1[N+](=O)[O-]	0.0

C17H25N3O4

isomer	ΔH relative to the lowest isomer listed (kcal/mol)
COc1cc(C(=O)O)cc(C(=O)N[C@@H]2CCC[C@@H](N(C)C)CN2)c1	1.4
COc1cc(C(=O)O)cc(C(=O)N[C@@H]2CCC[C@H](N(C)C)CN2)c1	0.0